## Tautomers (calculated, isolated molecules, 298.15 K, ±3 kJ/mol)

tautomer A	tautomer B	ΔH (A to B) (kJ/mol)	ΔG (A to B) (kJ/mol)	B at equilibrium (%)
COC(=O)COC(O)=C(O)C(C)(C)C	COC(=O)COC(=O)C(O)C(C)(C)C	-127	-127	>99
COC(=O)COC(O)C(=O)C(C)(C)C	COC(=O)COC(=O)C(O)C(C)(C)C	-59	-57	>99
COC(O)=COC(O)C(=O)C(C)(C)C	COC(=O)COC(=O)C(O)C(C)(C)C	-163	-162	>99
COC(O)=COC(O)=C(O)C(C)(C)C	COC(=O)COC(=O)C(O)C(C)(C)C	-234	-233	>99